**Tautomers (computed, gas phase, 298.15 K, machine-learned potential, ±0.5 kcal/mol)**

tautomer A: tautomer B | ΔH (A to B) (kcal/mol) | ΔG (A to B) (kcal/mol)
C=COC(=O)COC(C)=O: C=COC(O)=COC(C)=O | 25.5 | 25.7
C=COC(=O)COC(C)=O: C=COC(=O)COC(=C)O | 27.1 | 28.2
C=COC(=O)COC(C)=O: C=COC(O)=COC(=C)O | 52.7 | 52.8